Conformers, computed (isolated molecules, atoms numbered as in the SMILES, hydrogens last, machine-learned potential, ±0.4 kJ/mol)

O=C(NCN(c1cccc(O)c1)[C@H]1CCS[C@H]1F)n1nccn1

conformer	shape	ΔE (kJ/mol)
1	O1-C2-N3-C4 -6°; C2-N3-C4-N5 -117°; N3-C4-N5-C6 62°; C4-N5-C6-C7 -162°; C9-C10-O11-H30 175°	0.00
2	O1-C2-N3-C4 -7°; C2-N3-C4-N5 -116°; N3-C4-N5-C6 -87°; C4-N5-C6-C7 15°; C9-C10-O11-H30 -2°	7.91
3	O1-C2-N3-C4 -4°; C2-N3-C4-N5 -116°; N3-C4-N5-C6 -88°; C4-N5-C6-C7 -165°; C9-C10-O11-H30 0°	8.15
4	O1-C2-N3-C4 -6°; C2-N3-C4-N5 -116°; N3-C4-N5-C6 -88°; C4-N5-C6-C7 -165°; C9-C10-O11-H30 180°	10.65
5	O1-C2-N3-C4 2°; C2-N3-C4-N5 -117°; N3-C4-N5-C6 99°; C4-N5-C6-C7 152°; C9-C10-O11-H30 0°	15.55

O=C(NCN(c1cccc(O)c1)[C@H]1CCS[C@@H]1F)n1nccn1

conformer	shape	ΔE (kJ/mol)
1	O1-C2-N3-C4 -7°; C2-N3-C4-N5 -105°; N3-C4-N5-C6 -64°; C4-N5-C6-C7 -74°; C9-C10-O11-H30 -1°	0.00
2	O1-C2-N3-C4 -3°; C2-N3-C4-N5 -123°; N3-C4-N5-C6 -84°; C4-N5-C6-C7 15°; C9-C10-O11-H30 -179°	2.90
3	O1-C2-N3-C4 -15°; C2-N3-C4-N5 -81°; N3-C4-N5-C6 -78°; C4-N5-C6-C7 -78°; C9-C10-O11-H30 179°	5.63
4	O1-C2-N3-C4 -18°; C2-N3-C4-N5 -104°; N3-C4-N5-C6 60°; C4-N5-C6-C7 64°; C9-C10-O11-H30 180°	7.20
5	O1-C2-N3-C4 -7°; C2-N3-C4-N5 -180°; N3-C4-N5-C6 78°; C4-N5-C6-C7 -3°; C9-C10-O11-H30 -179°	11.49

Nc1ccc(-c2ccc(-c3ccncc3)[nH]2)cc1

conformer	shape	ΔE (kJ/mol)
1	H19-N1-C2-C3 27°; C4-C5-C6-C7 153°; C8-C9-C10-C11 -163°	0.00
2	H19-N1-C2-C3 -157°; C4-C5-C6-C7 27°; C8-C9-C10-C11 -174°	0.55

N[C@H]1CC[C@H](NC(=O)c2ccc3ccsc3c2)C[C@H]2CCOC[C@H]21

conformer	shape	ΔE (kJ/mol)
1	H25-N1-C2-C3 178°; C4-C5-N6-C7 80°; C5-N6-C7-O8 -1°; N6-C7-C9-C10 -156°; C18 on C19 equatorial; C2 on C24 axial	0.00
2	H25-N1-C2-C3 70°; C4-C5-N6-C7 78°; C5-N6-C7-O8 -2°; N6-C7-C9-C10 -155°; C18 on C19 equatorial; C2 on C24 axial; hydrogen bond N1-H···O22 2.11 Å	3.31
3	H25-N1-C2-C3 -55°; C4-C5-N6-C7 157°; C5-N6-C7-O8 -4°; N6-C7-C9-C10 17°; C18 on C19 axial; C2 on C24 equatorial	4.53
4	H25-N1-C2-C3 -59°; C4-C5-N6-C7 160°; C5-N6-C7-O8 -6°; N6-C7-C9-C10 23°; C18 on C19 axial; C2 on C24 equatorial	8.46
5	H25-N1-C2-C3 -53°; C4-C5-N6-C7 77°; C5-N6-C7-O8 1°; N6-C7-C9-C10 -156°; C18 on C19 axial; C2 on C24 equatorial	9.19

N[C@H]1CC[C@H](NC(=O)c2ccc3ccsc3c2)C[C@H]2CCOC[C@@H]21

conformer	shape	ΔE (kJ/mol)
1	H25-N1-C2-C3 -63°; C4-C5-N6-C7 158°; C5-N6-C7-O8 2°; N6-C7-C9-C10 156°; C18 on C19 equatorial; C2 on C24 equatorial	0.00
2	H25-N1-C2-C3 174°; C4-C5-N6-C7 160°; C5-N6-C7-O8 -3°; N6-C7-C9-C10 -159°; C18 on C19 equatorial; C2 on C24 equatorial	3.86
3	H25-N1-C2-C3 180°; C4-C5-N6-C7 159°; C5-N6-C7-O8 -4°; N6-C7-C9-C10 -156°; C18 on C19 equatorial; C2 on C24 equatorial	5.34
4	H25-N1-C2-C3 52°; C4-C5-N6-C7 -71°; C5-N6-C7-O8 1°; N6-C7-C9-C10 -23°; C18 on C19 equatorial; C2 on C24 equatorial	9.52
5	H25-N1-C2-C3 158°; C4-C5-N6-C7 77°; C5-N6-C7-O8 -4°; N6-C7-C9-C10 -156°; C18 on C19 equatorial; C2 on C24 equatorial	12.86

N[C@H]1CC[C@H](NC(=O)c2ccc3ccsc3c2)C[C@@H]2CCOC[C@@H]21

conformer	shape	ΔE (kJ/mol)
1	H25-N1-C2-C3 55°; C4-C5-N6-C7 78°; C5-N6-C7-O8 5°; N6-C7-C9-C10 -19°; C18 on C19 equatorial; C2 on C24 axial	0.00
2	H25-N1-C2-C3 57°; C4-C5-N6-C7 160°; C5-N6-C7-O8 4°; N6-C7-C9-C10 -21°; C18 on C19 axial; C2 on C24 equatorial	11.67
3	H25-N1-C2-C3 63°; C4-C5-N6-C7 100°; C5-N6-C7-O8 5°; N6-C7-C9-C10 -23°; C18 on C19 equatorial; C2 on C24 axial	15.39
4	H25-N1-C2-C3 -53°; C4-C5-N6-C7 -65°; C5-N6-C7-O8 -3°; N6-C7-C9-C10 20°; C18 on C19 equatorial; C2 on C24 axial	15.82
5	H25-N1-C2-C3 164°; C4-C5-N6-C7 159°; C5-N6-C7-O8 -5°; N6-C7-C9-C10 21°; C18 on C19 axial; C2 on C24 equatorial	16.55